**Tautomeric equilibria (computed, isolated molecules, 298.15 K, ±0.016 to 0.04 eV)**

| tautomer A | tautomer B | ΔH (A to B) (eV) | ΔG (A to B) (eV) |
| --- | --- | --- | --- |
| C=C(O)Oc1cc(C(C)C)ccn1 | CC(=O)Oc1cc(C(C)C)ccn1 | -0.890 | -0.943 |
| FC(F)(F)C1=CN=CC(=S)C1 | FC(F)(F)c1cncc(S)c1 | -1.141 | -1.141 |
| C=C(O)Nc1cccc(N=C(O)CC(C)C)c1 | CC(=O)Nc1cccc(NC(=O)CC(C)C)c1 | -1.553 | -1.575 |
| CC(O)=Nc1cccc(NC(O)=CC(C)C)c1 | CC(=O)Nc1cccc(NC(=O)CC(C)C)c1 | -1.532 | -1.553 |
| C=C(O)Nc1cccc(NC(O)=CC(C)C)c1 | CC(=O)Nc1cccc(NC(=O)CC(C)C)c1 | -2.124 | -2.145 |
| CC(=O)Nc1cccc(NC(O)=CC(C)C)c1 | CC(=O)Nc1cccc(NC(=O)CC(C)C)c1 | -1.078 | -1.073 |
| C=C(O)OCC(CCCc1ccccc1)C(C)C | CC(=O)OCC(CCCc1ccccc1)C(C)C | -1.233 | -1.210 |
| CC(C)C1=C(O)OC(S)C1 | CC(C)C1CC(S)OC1=O | -1.022 | -0.998 |
| COC(O)=C1CCN(C(C)C)C1 | COC(=O)C1CCN(C(C)C)C1 | -1.173 | -1.151 |
| CC=C1C=CC(=N)O1 | C=Cc1ccc(N)o1 | 0.139 | 0.136 |
| C=CC1=CCC(=N)O1 | C=Cc1ccc(N)o1 | -0.148 | -0.160 |
| OC=CCCc1ccc(F)cc1 | O=CCCCc1ccc(F)cc1 | -0.334 | -0.346 |
| NCc1cc(Cl)[nH]n1 | NCc1cc(Cl)n[nH]1 | -0.111 | -0.096 |
| OC(O)=C(Cc1ccc(Cl)cc1)C(F)F | O=C(O)C(Cc1ccc(Cl)cc1)C(F)F | -0.921 | -0.921 |
| CP(CF)C1=C(S)C=CC(=CCCc2cccc(Br)c2)N1 | CP(CF)c1nc(CCCc2cccc(Br)c2)ccc1S | -1.061 | -1.027 |
| CP(CF)C1NC(=CCCc2cccc(Br)c2)C=CC1=S | CP(CF)c1nc(CCCc2cccc(Br)c2)ccc1S | -1.221 | -1.218 |
| CP(CF)C1=C(S)CC=C(C=CCc2cccc(Br)c2)N1 | CP(CF)c1nc(CCCc2cccc(Br)c2)ccc1S | -1.216 | -1.159 |
| CP(CF)C1N=C(CCCc2cccc(Br)c2)C=CC1=S | CP(CF)c1nc(CCCc2cccc(Br)c2)ccc1S | -0.998 | -0.986 |
| C=C(O)c1ccc(-c2ccccc2)cn1 | CC(=O)c1ccc(-c2ccccc2)cn1 | -0.362 | -0.396 |